Reaction enthalpies from bond strengths, calculated (isolated molecules, 298.15 K, bond dissociation enthalpies in kJ/mol, machine-learned potential, ±2 kJ/mol):

O=C(O)C(=S)CCCl + ClCl -> O=C(O)C(=S)C(Cl)CCl + Cl: ΔH -104.5 kJ/mol
  broken: C-H in O=C(O)C(=S)CCCl 336.6, Cl-Cl in ClCl 242.0
  formed: C-Cl in O=C(O)C(=S)C(Cl)CCl 252.0, H-Cl in Cl 431.1